Bond strengths of CCS(=O)(=O)NCBr (calculated, gas phase, 298.15 K, machine-learned potential, ±0.5 kcal/mol)

bond: radicals formed | bond dissociation enthalpy (kcal/mol)
C-C: methyl radical ([CH3]) + [CH2]S(=O)(=O)NCBr | 93.3
C-S: ethyl radical ([CH2]C) + O=[S](=O)NCBr | 76.4
N-S: CC[S](=O)=O + [NH]CBr | 75.6
C-N: CCS([NH])(=O)=O + [CH2]Br | 89.3
C-Br: [CH2]NS(=O)(=O)CC + bromine atom ([Br]) | 67.3
C-H: [CH2]CS(=O)(=O)NCBr + hydrogen atom ([H]) | 101.3
C-H: C[CH]S(=O)(=O)NCBr + hydrogen atom ([H]) | 99.7
N-H: CCS(=O)(=O)[N]CBr + hydrogen atom ([H]) | 105.0
C-H: CCS(=O)(=O)N[CH]Br + hydrogen atom ([H]) | 97.1